Bond dissociation enthalpy by substituent, calculated (isolated molecules, 298.15 K, ±2 kJ/mol)

substituent,molecule,product,bond dissociation enthalpy (kJ/mol)
acetyl,CC(=O)CNC(=O)NCCO,CC(=O)[CH]NC(=O)NCCO + [H],335
hydroxy,O=C(NCO)NCCO,O=C(N[CH]O)NCCO + [H],397
trifluoromethyl,O=C(NCCO)NCC(F)(F)F,O=C(N[CH]C(F)(F)F)NCCO + [H],397
acetamido,CC(=O)NCNC(=O)NCCO,CC(=O)N[CH]NC(=O)NCCO + [H],397
methyl,CCNC(=O)NCCO,C[CH]NC(=O)NCCO + [H],393
acetoxy,CC(=O)OCNC(=O)NCCO,CC(=O)O[CH]NC(=O)NCCO + [H],413
hydroxymethyl,O=C(NCCO)NCCO,O=C(N[CH]CO)NCCO + [H],396
dimethylamino,CN(C)CNC(=O)NCCO,CN(C)[CH]NC(=O)NCCO + [H],388

substituent,molecule,product,bond dissociation enthalpy (kJ/mol)
4-pyridyl,CC(=O)CC(N)c1ccncc1,CC(=O)C[CH]c1ccncc1 + [NH2],321
H,CC(=O)CCN,[CH2]CC(C)=O + [NH2],364
carboxymethyl,CC(=O)CC(N)CC(=O)O,CC(=O)C[CH]CC(=O)O + [NH2],372
ethynyl,C#CC(N)CC(C)=O,C#C[CH]CC(C)=O + [NH2],317
fluoromethyl,CC(=O)CC(N)CF,CC(=O)C[CH]CF + [NH2],370
tert-butyl,CC(=O)CC(N)C(C)(C)C,CC(=O)C[CH]C(C)(C)C + [NH2],362
4-methylphenyl,CC(=O)CC(N)c1ccc(C)cc1,CC(=O)C[CH]c1ccc(C)cc1 + [NH2],318
hydroxymethyl,CC(=O)CC(N)CO,CC(=O)C[CH]CO + [NH2],368

substituent,molecule,product,bond dissociation enthalpy (kJ/mol)
hydroxy,O=[N+]([O-])c1cccc(NCO)c1,O=[N+]([O-])c1c[c]ccc1 + [NH]CO,427
aminomethyl,NCCNc1cccc([N+](=O)[O-])c1,[NH]CCN + O=[N+]([O-])c1c[c]ccc1,433
methoxycarbonyl,COC(=O)CNc1cccc([N+](=O)[O-])c1,COC(=O)C[NH] + O=[N+]([O-])c1c[c]ccc1,430
cyclopropyl,O=[N+]([O-])c1cccc(NCC2CC2)c1,O=[N+]([O-])c1c[c]ccc1 + [NH]CC1CC1,430
methyl,CCNc1cccc([N+](=O)[O-])c1,CC[NH] + O=[N+]([O-])c1c[c]ccc1,428
fluoro,O=[N+]([O-])c1cccc(NCF)c1,O=[N+]([O-])c1c[c]ccc1 + [NH]CF,430
amino,NCNc1cccc([N+](=O)[O-])c1,[NH]CN + O=[N+]([O-])c1c[c]ccc1,426
benzyl,O=[N+]([O-])c1cccc(NCCc2ccccc2)c1,O=[N+]([O-])c1c[c]ccc1 + [NH]CCc1ccccc1,434